# Isomers of C12H18Si, calculated (isolated molecules, 298.15 K, from a machine-learned potential, ±2 kJ/mol)

isomer: enthalpy above the lowest of these (kJ/mol)
CC#C[C@@H]1C=C[C@H]([Si](C)(C)C)C=C1: 197
Cc1ccc([C@H]2CC[C@@H]([SiH3])C2)cc1: 77
[SiH3][C@@H]1CC[C@@H](c2ccccc2)CC1: 64
C[Si](C)(C)[C@H]1C[C@@H]1c1ccccc1: 32
C/C(=C/[Si](C)(C)C)c1ccccc1: 0